Reaction energies (computed, isolated molecules, 298.15 K, ±2 kJ/mol):

{"reaction": "CC(C)C(CCO)=NO + hydrogen, [H][H] -> CC(C)C(CCO)NO", "delta_h_kj_per_mol": -43.1, "delta_g_kj_per_mol": -4.5}
{"reaction": "CC(C)C(CCO)=NO + chlorine, ClCl -> CC(C)C(CC(O)Cl)=NO + hydrogen chloride, Cl", "delta_h_kj_per_mol": -143.3, "delta_g_kj_per_mol": -138.9}
{"reaction": "CC(C)C(CCO)=NO -> CC(C)C(CC=O)=NO + hydrogen, [H][H]", "delta_h_kj_per_mol": 75.8, "delta_g_kj_per_mol": 36.2}
{"reaction": "CC(C)C(CCO)=NO + chlorine, ClCl -> CC(C)(Cl)C(CCO)=NO + hydrogen chloride, Cl", "delta_h_kj_per_mol": -127.6, "delta_g_kj_per_mol": -122.7}
{"reaction": "CC(CCO)=NO + chlorine, ClCl -> CC(CC(O)Cl)=NO + hydrogen chloride, Cl", "delta_h_kj_per_mol": -139.2, "delta_g_kj_per_mol": -132.8}
{"reaction": "CC(CCO)=NO -> CC(CC=O)=NO + hydrogen, [H][H]", "delta_h_kj_per_mol": 81.9, "delta_g_kj_per_mol": 43.8}
{"reaction": "CC(CCO)=NO + hydrogen, [H][H] -> CC(CCO)NO", "delta_h_kj_per_mol": -48.5, "delta_g_kj_per_mol": -10.1}
{"reaction": "CC(CCO)=NO + chlorine, ClCl -> OCCC(CCl)=NO + hydrogen chloride, Cl", "delta_h_kj_per_mol": -105.2, "delta_g_kj_per_mol": -103.4}
{"reaction": "CC(CCl)=NO + chlorine, ClCl -> CC(=NO)C(Cl)Cl + hydrogen chloride, Cl", "delta_h_kj_per_mol": -101.2, "delta_g_kj_per_mol": -97.1}
{"reaction": "CC(CCl)=NO + methane, C -> CC(C)=NO + chloromethane, CCl", "delta_h_kj_per_mol": 10.2, "delta_g_kj_per_mol": 5.1}
{"reaction": "CC(CCl)=NO + hydrogen, [H][H] -> CC(CCl)NO", "delta_h_kj_per_mol": -58.3, "delta_g_kj_per_mol": -19.4}
{"reaction": "CC(CCl)=NO + water, O -> CC(CO)=NO + hydrogen chloride, Cl", "delta_h_kj_per_mol": 18.4, "delta_g_kj_per_mol": 21.2}
{"reaction": "CC(CN)=NO + chlorine, ClCl -> NCC(CCl)=NO + hydrogen chloride, Cl", "delta_h_kj_per_mol": -109.5, "delta_g_kj_per_mol": -105.2}
{"reaction": "CC(CN)=NO + methane, C -> CC=NO + ethylamine, CCN", "delta_h_kj_per_mol": 30.1, "delta_g_kj_per_mol": 22.9}
{"reaction": "CC(CN)=NO + chlorine, ClCl -> CC(=NO)C(N)Cl + hydrogen chloride, Cl", "delta_h_kj_per_mol": -140.3, "delta_g_kj_per_mol": -137.0}
{"reaction": "CC(CN)=NO + hydrogen, [H][H] -> CC(CN)NO", "delta_h_kj_per_mol": -53.0, "delta_g_kj_per_mol": -13.9}